One bond to hydrogen stretched or pressed, computed positions (Å) and forces (eV/Å, ±0.009). Atoms in the order of the SMILES, hydrogens last

| molecule | bond | relaxed length (Å) | length (Å) | force on H, away from its neighbour (eV/Å) | energy above the relaxed shape (eV) |
| --- | --- | --- | --- | --- | --- |
| CSC/C(O)=C/CCl | C7–H16 | 1.084 | 0.953 | 6.589 | 0.377 |
| C=C[C@H](CC(C)=O)OC/C=C\CC(=O)O | C1–H16 | 1.081 | 1.404 | -4.800 | 1.050 |

## CSC/C(O)=C/CCl

atom x y z Fx Fy Fz
C1 -1.699 0.634 -1.820 0.004 0.029 -0.021
S2 -0.503 -0.563 -2.435 0.014 -0.012 0.002
C3 -0.018 -1.320 -0.864 -0.002 -0.008 -0.003
C4 0.609 -0.335 0.075 -0.020 -0.003 0.013
O5 1.565 0.466 -0.461 0.021 0.013 0.010
C6 0.287 -0.253 1.370 -0.083 -0.074 0.069
C7 0.940 0.690 2.308 -3.706 -4.202 3.034
Cl8 2.031 -0.183 3.451 0.012 -0.015 0.024
H9 -1.234 1.324 -1.120 -0.007 -0.006 -0.002
H10 -2.533 0.126 -1.342 -0.009 -0.011 0.009
H11 -2.064 1.186 -2.683 0.002 -0.001 0.011
H12 -0.873 -1.802 -0.394 0.003 -0.001 0.002
H13 0.708 -2.087 -1.138 -0.004 0.002 -0.003
H14 1.455 0.442 -1.423 -0.001 0.011 0.003
H15 -0.452 -0.939 1.758 0.004 -0.002 -0.020
H16 1.485 1.322 1.847 3.819 4.346 -3.154
H17 0.221 1.205 2.938 -0.046 -0.067 0.026

## C=C[C@H](CC(C)=O)OC/C=C\CC(=O)O

atom x y z Fx Fy Fz
C1 -1.614 3.503 1.180 -2.299 3.412 -0.557
C2 -1.056 2.883 0.143 -0.229 0.358 -0.159
C3 -0.209 1.658 0.272 0.035 -0.041 0.069
C4 1.213 1.872 -0.231 0.004 0.028 -0.032
C5 1.923 0.534 -0.192 -0.016 0.004 -0.034
C6 2.418 -0.026 -1.487 0.012 0.007 0.007
O7 2.029 -0.061 0.866 0.004 -0.018 0.035
O8 -0.706 0.579 -0.510 0.002 0.030 0.003
C9 -1.884 -0.014 0.034 -0.019 -0.037 0.014
C10 -2.087 -1.352 -0.610 0.003 0.035 0.006
C11 -1.385 -2.440 -0.287 0.024 -0.019 0.017
C12 -0.297 -2.486 0.745 -0.013 0.009 -0.018
C13 0.878 -3.318 0.253 -0.017 -0.053 -0.018
O14 0.731 -4.402 -0.244 0.004 0.041 0.016
O15 2.102 -2.803 0.429 0.015 -0.010 -0.008
H16 -2.393 4.660 1.017 2.663 -3.953 0.566
H17 -1.477 3.135 2.189 -0.166 0.234 0.049
H18 -1.205 3.252 -0.866 0.020 -0.024 0.001
H19 -0.164 1.350 1.323 0.004 -0.019 0.024
H20 1.194 2.273 -1.244 -0.002 -0.008 0.021
H21 1.734 2.575 0.419 -0.007 0.000 0.004
H22 3.080 0.694 -1.970 -0.001 -0.001 0.000
H23 2.927 -0.974 -1.341 0.006 0.000 0.002
H24 1.555 -0.162 -2.142 -0.012 0.001 -0.009
H25 -2.744 0.637 -0.135 -0.004 0.012 -0.003
H26 -1.758 -0.119 1.117 -0.002 0.000 -0.009
H27 -2.836 -1.425 -1.388 -0.006 -0.003 -0.002
H28 -1.576 -3.376 -0.795 -0.005 -0.004 -0.005
H29 0.021 -1.490 1.042 0.001 0.008 0.005
H30 -0.662 -3.004 1.636 0.002 -0.005 0.008
H31 2.066 -1.880 0.738 -0.003 0.015 0.008